**Vibrations, computed (gas phase, harmonic)**

Oc1ccc(Br)nn1, C4H3BrN2O

Harmonic vibrations (cm^-1): 106, 226, 305, 306, 416, 431, 496, 572, 631, 656, 761, 848, 852, 994, 1043, 1090, 1146, 1198, 1220, 1317, 1409, 1466, 1612, 1630, 3218, 3231, 3769
Zero-point energy: 44.2 kcal/mol
Entropy at 298.15 K (vibrations below 60 cm^-1 counted as 60): 349.0 J/(mol K)
Rotational constants (GHz): 5.915, 0.676, 0.607

CS(=O)(=O)c1cccc(C(=O)Nc2nccnc2C(=O)[C@@H](O)F)c1, C14H12FN3O5S

Harmonic vibrations (cm^-1): 9, 19, 32, 39, 46, 59, 79, 102, 107, 136, 165, 171, 195, 213, 228, 250, 262, 298, 305, 315, 320, 357, 391, 408, 424, 443, 457, 494, 505, 518, 536, 555, 568, 573, 605, 665, 692, 702, 727, 735, 754, 768, 801, 819, 836, 863, 883, 905, 917, 936, 970, 976, 979, 988, 995, 1013, 1019, 1028, 1085, 1096, 1112, 1136, 1177, 1183, 1190, 1193, 1246, 1275, 1286, 1316, 1344, 1345, 1352, 1362, 1374, 1383, 1412, 1448, 1460, 1462, 1479, 1494, 1512, 1546, 1598, 1625, 1631, 1646, 1724, 1781, 3058, 3164, 3174, 3176, 3182, 3188, 3198, 3205, 3210, 3218, 3519, 3737
Zero-point energy: 162.2 kcal/mol
Entropy at 298.15 K (vibrations below 60 cm^-1 counted as 60): 644.6 J/(mol K)
Rotational constants (GHz): 0.325, 0.132, 0.100

CC(=O)C[C@@H](N=O)C(C)(C)C, C8H15NO2

Harmonic vibrations (cm^-1): 44, 60, 68, 121, 145, 147, 216, 238, 250, 270, 282, 304, 333, 354, 379, 403, 452, 492, 518, 594, 645, 780, 827, 848, 899, 940, 953, 955, 966, 991, 1034, 1047, 1066, 1136, 1174, 1191, 1229, 1261, 1292, 1309, 1314, 1382, 1401, 1404, 1407, 1432, 1455, 1474, 1486, 1488, 1492, 1498, 1513, 1515, 1528, 1591, 1776, 3029, 3030, 3031, 3035, 3043, 3059, 3102, 3104, 3107, 3110, 3112, 3114, 3115, 3136, 3165
Zero-point energy: 139.6 kcal/mol
Entropy at 298.15 K (vibrations below 60 cm^-1 counted as 60): 470.5 J/(mol K)
Rotational constants (GHz): 1.834, 0.702, 0.644

CCC(CC)[C@@H](CC(=O)O)c1nnno1, C9H15N3O3

Harmonic vibrations (cm^-1): 26, 41, 51, 56, 70, 90, 103, 142, 198, 207, 225, 239, 256, 276, 316, 348, 401, 452, 513, 556, 573, 631, 654, 681, 692, 704, 763, 778, 813, 860, 902, 936, 974, 979, 996, 1027, 1048, 1063, 1074, 1091, 1104, 1126, 1158, 1183, 1197, 1225, 1262, 1285, 1300, 1306, 1333, 1349, 1356, 1391, 1402, 1419, 1423, 1427, 1435, 1452, 1463, 1492, 1499, 1507, 1509, 1519, 1522, 1580, 1815, 2999, 3035, 3038, 3040, 3041, 3066, 3080, 3087, 3094, 3112, 3113, 3124, 3127, 3129, 3768
Zero-point energy: 155.4 kcal/mol
Entropy at 298.15 K (vibrations below 60 cm^-1 counted as 60): 532.8 J/(mol K)
Rotational constants (GHz): 0.658, 0.477, 0.384

CP(C)[C@@H]1CCCN[C@@H]1P(C)C, C9H21NP2

Harmonic vibrations (cm^-1): 47, 83, 94, 125, 139, 166, 192, 202, 208, 222, 229, 246, 256, 269, 279, 296, 320, 338, 392, 469, 524, 538, 688, 689, 704, 724, 726, 751, 800, 826, 835, 863, 865, 878, 896, 900, 918, 934, 962, 964, 971, 1014, 1048, 1087, 1114, 1148, 1174, 1189, 1243, 1258, 1310, 1313, 1314, 1326, 1330, 1336, 1355, 1382, 1385, 1391, 1461, 1462, 1465, 1471, 1472, 1475, 1479, 1484, 1488, 1489, 1492, 1500, 2949, 3014, 3018, 3020, 3021, 3023, 3028, 3029, 3036, 3071, 3085, 3088, 3104, 3108, 3109, 3112, 3130, 3132, 3136, 3144, 3490
Zero-point energy: 182.7 kcal/mol
Entropy at 298.15 K (vibrations below 60 cm^-1 counted as 60): 510.0 J/(mol K)
Rotational constants (GHz): 0.891, 0.612, 0.424

CO/C=C/C(=O)OCc1ccc(C)cc1, C12H14O3

Harmonic vibrations (cm^-1): 16, 25, 30, 54, 83, 108, 127, 158, 223, 241, 265, 282, 341, 341, 356, 392, 414, 464, 473, 570, 588, 651, 720, 748, 750, 774, 827, 841, 856, 864, 938, 968, 982, 991, 995, 1005, 1021, 1042, 1052, 1065, 1133, 1166, 1185, 1203, 1222, 1239, 1251, 1278, 1288, 1331, 1348, 1355, 1359, 1412, 1417, 1446, 1478, 1496, 1497, 1502, 1505, 1515, 1557, 1625, 1667, 1685, 1766, 3034, 3038, 3088, 3105, 3106, 3128, 3148, 3166, 3171, 3173, 3183, 3202, 3215, 3239
Zero-point energy: 149.5 kcal/mol
Entropy at 298.15 K (vibrations below 60 cm^-1 counted as 60): 517.4 J/(mol K)
Rotational constants (GHz): 1.250, 0.234, 0.226